Computed positions (Å), displacements from the relaxed shape (Å), forces (eV/Å, ±0.009) and work on the way back, half of force times distance (eV), distorted molecules. Atoms in the order of the SMILES, hydrogens last

C=C(/C=C/F)C(C)(C)C

{"atoms": ["C", "C", "C", "C", "F", "C", "C", "C", "C", "H", "H", "H", "H", "H", "H", "H", "H", "H", "H", "H", "H", "H"],
 "positions": [[-1.599, -1.218, -0.468], [-0.422, -0.729, 0.053], [0.826, -1.591, -0.068], [0.926, -2.629, -0.997], [2.014, -3.38, -1.031], [-0.166, 0.774, 0.231], [-1.421, 1.584, 0.103], [0.826, 1.352, -0.836], [0.579, 0.862, 1.583], [-1.772, -2.276, -0.417], [-2.398, -0.573, -0.299], [1.633, -1.641, 0.522], [0.24, -2.771, -1.916], [-2.115, 1.335, 0.948], [-1.878, 1.644, -0.821], [-1.112, 2.599, 0.323], [1.77, 0.679, -0.827], [1.18, 2.243, -0.677], [0.579, 1.236, -1.846], [-0.06, 0.604, 2.456], [1.516, 0.364, 1.741], [0.582, 1.848, 1.793]],
 "displacements": [[0.009, 0.009, -0.237], [-0.048, 0.013, 0.092], [0.04, 0.061, 0.013], [0.002, -0.065, 0.039], [0.045, 0.027, 0.024], [-0.091, 0.046, 0.008], [-0.09, -0.004, -0.049], [-0.1, 0.12, -0.014], [0.042, -0.019, -0.038], [-0.007, 0.013, -0.063], [0.081, 0.019, -0.046], [0.065, -0.073, -0.141], [-0.011, -0.058, -0.049], [-0.05, 0.048, 0.048], [-0.08, 0.111, 0.01], [-0.044, -0.03, -0.019], [-0.09, 0.006, -0.046], [0.028, -0.041, -0.032], [0.063, 0.103, -0.018], [0.087, 0.092, 0.07], [0.036, 0.02, 0.027], [-0.156, -0.086, -0.027]],
 "forces": [[2.11, 0.005, 2.55], [1.013, -0.691, -3.063], [-3.498, -2.601, -3.642], [-2.058, 2.851, -0.41], [0.407, -0.462, 0.062], [1.429, -1.454, -0.793], [0.433, 0.72, 4.145], [0.893, -7.217, 0.453], [-2.602, -1.307, 0.745], [-0.075, -0.284, -0.516], [-1.578, 0.77, -0.538], [2.631, 0.689, 2.655], [1.155, 0.078, 1.806], [0.145, 0.069, -1.013], [-0.892, -0.563, -1.902], [-0.042, 0.495, 0.086], [-1.195, 0.935, 0.275], [1.367, 5.16, 1.3], [-1.263, -0.002, -1.444], [-0.039, -0.819, -0.671], [0.399, -0.048, -0.594], [1.258, 3.675, 0.507]],
 "work": [[0.293], [0.17], [0.173], [0.103], [-0.004], [0.102], [0.122], [0.481], [0.056], [-0.015], [0.044], [0.127], [0.053], [0.026], [0.005], [0.007], [-0.05], [0.107], [0.027], [0.063], [0.001], [0.263]]}

Sum of the work: 2.155 eV. Energy above the relaxed shape: 2.198 eV

C=C[C@@H](C=O)N/C=C\OC

{"atoms": ["C", "C", "C", "C", "O", "N", "C", "C", "O", "C", "H", "H", "H", "H", "H", "H", "H", "H", "H", "H", "H"],
 "positions": [[1.049, -3.141, -1.097], [-0.164, -2.289, -0.927], [0.186, -0.987, -1.282], [-0.643, -0.558, -2.596], [-1.401, 0.213, -2.798], [-0.433, -0.091, -0.235], [0.332, 0.149, 0.821], [0.367, 1.257, 1.533], [-0.219, 2.166, 1.114], [-0.587, 3.26, 2.173], [0.918, -4.391, -0.851], [1.872, -2.938, -1.271], [-1.088, -2.73, -0.47], [1.099, -0.746, -1.538], [-0.476, -1.311, -3.493], [-0.792, 0.738, -0.575], [0.995, -0.736, 1.108], [0.932, 1.335, 2.573], [-1.012, 4.03, 1.737], [0.343, 3.571, 2.864], [-1.397, 2.713, 2.854]],
 "displacements": [[0.119, 0.098, -0.063], [-0.106, 0.064, 0.007], [0.103, -0.086, 0.013], [0.024, 0.06, -0.015], [0.039, -0.082, -0.08], [-0.024, -0.05, 0.017], [-0.055, 0.033, -0.059], [-0.071, 0.018, -0.069], [0.018, -0.187, -0.069], [-0.014, 0.024, -0.064], [0.139, -0.112, -0.07], [-0.044, 0.006, 0.096], [-0.049, -0.083, 0.11], [-0.044, -0.029, 0.008], [-0.038, 0.0, -0.086], [0.01, -0.083, 0.031], [0.041, 0.012, -0.087], [-0.089, 0.015, 0.065], [0.035, -0.071, -0.048], [0.021, 0.017, 0.087], [-0.132, -0.049, -0.081]],
 "forces": [[-19.16, -6.408, 4.982], [5.865, -6.828, -0.027], [-8.487, 4.616, 0.63], [7.353, -10.034, -0.464], [-7.338, 8.637, -0.513], [-0.107, -1.93, -2.251], [3.973, -3.939, 3.207], [7.819, -9.944, 7.158], [-7.889, 15.267, -2.563], [2.014, -6.258, 3.666], [0.304, 3.738, -0.699], [13.667, 4.338, -3.266], [0.969, 1.031, -0.906], [5.102, 0.643, -0.789], [0.633, 0.41, 1.289], [-1.094, 1.845, -1.39], [-1.002, 1.386, -0.058], [-0.842, -0.384, -2.267], [-1.743, 3.568, -2.551], [-1.872, -0.971, -1.909], [1.833, 1.217, -1.279]],
 "work": [[1.611], [0.529], [0.631], [0.209], [0.477], [-0.03], [0.269], [0.614], [1.41], [0.207], [0.164], [0.444], [0.116], [0.125], [0.067], [0.104], [0.01], [0.039], [0.096], [0.111], [0.099]]}

Sum of the work: 7.302 eV. Energy above the relaxed shape: 6.870 eV

C#C[C@@H](N)CCOC

{"atoms": ["C", "C", "C", "N", "C", "C", "O", "C", "H", "H", "H", "H", "H", "H", "H", "H", "H", "H", "H"],
 "positions": [[1.184, 2.104, 1.461], [0.752, 1.811, 0.336], [-0.035, 1.33, -0.891], [0.795, 0.564, -1.7], [-1.098, 0.721, -0.716], [-1.008, -0.408, 0.367], [-0.121, -1.574, -0.227], [0.232, -2.601, 0.603], [1.813, 2.357, 2.546], [-0.299, 2.259, -1.127], [1.155, -0.134, -1.265], [1.842, 1.277, -1.654], [-1.887, 1.382, -0.075], [-1.689, 0.129, -1.623], [-2.056, -1.126, 0.275], [-0.647, -0.256, 1.404], [0.681, -3.24, 0.002], [0.566, -2.279, 1.714], [-0.89, -3.085, 0.759]],
 "displacements": [[-0.087, 0.004, -0.052], [0.023, -0.009, -0.136], [-0.129, -0.143, -0.078], [-0.191, -0.227, 0.05], [0.08, 0.076, -0.12], [0.008, 0.14, 0.046], [-0.049, -0.126, -0.001], [0.097, -0.049, -0.02], [0.06, 0.002, 0.122], [-0.09, -0.151, 0.158], [-0.043, -0.005, 0.122], [-0.014, -0.025, 0.172], [0.059, 0.095, 0.09], [-0.168, -0.185, -0.046], [-0.075, -0.071, -0.163], [0.035, -0.034, 0.092], [-0.171, -0.031, -0.137], [0.034, -0.044, 0.122], [-0.092, 0.014, -0.03]],
 "forces": [[1.722, 0.368, 1.709], [-0.229, -0.427, 2.88], [12.877, 5.78, 0.806], [4.148, 8.639, -5.891], [-16.995, -9.471, 6.148], [-1.73, -5.896, -2.155], [0.385, 4.257, -0.516], [-6.676, 2.157, 5.111], [-2.342, -0.838, -4.077], [-0.27, 3.933, -3.3], [2.131, -6.049, 3.819], [-3.59, -2.692, -0.911], [1.196, -1.159, -1.924], [1.862, 2.18, 1.95], [2.298, 2.591, 1.081], [-0.377, 0.469, -0.787], [3.062, -3.069, -1.793], [0.028, -0.929, -2.691], [2.501, 0.159, 0.541]],
 "work": [[0.119], [0.197], [1.275], [1.524], [1.409], [0.469], [0.277], [0.428], [0.32], [0.545], [-0.202], [0.02], [0.106], [0.403], [0.266], [0.051], [0.091], [0.143], [0.122]]}

Sum of the work: 7.563 eV. Energy above the relaxed shape: 7.577 eV